# Isomers of C9H18O3S (computed, gas phase, 298.15 K, from a machine-learned potential, ±0.2 kcal/mol)

{"isomer": "CC(C)C[C@@H](C)OC(=O)C[S@](C)=O", "delta_h_relative_to_the_lowest_isomer_listed_kcal_per_mol": 0.0}
{"isomer": "CC(C)C[C@@H](C)OC(=O)C[S@@](C)=O", "delta_h_relative_to_the_lowest_isomer_listed_kcal_per_mol": 2.0}